## Conformers (calculated, isolated molecules, atoms numbered as in the SMILES, hydrogens last, ±0.4 kJ/mol)

### C=Cn1cncn1

| conformer | shape | ΔE (kJ/mol) |
| --- | --- | --- |
| 1 | C1-C2-N3-C4 -180° | 0.0 |
| 2 | C1-C2-N3-C4 1° | 3.7 |

### CN[C@@](C=O)(CO)[C@H](O)[C@@]1(C(C)=O)CSN[C@@H]1C(=O)CNC(C)=O

| conformer | shape | ΔE (kJ/mol) |
| --- | --- | --- |
| 1 | C1-N2-C3-C4 -63°; N2-C3-C4-O5 -18°; N2-C3-C6-O7 52°; C3-C6-O7-H32 -36°; N2-C3-C8-O9 155°; hydrogen bond O7-H···N2 2.25 Å; hydrogen bond O9-H···O24 1.86 Å; hydrogen bond N16-H···O13 2.21 Å | 0.0 |
| 2 | C1-N2-C3-C4 -48°; N2-C3-C4-O5 143°; N2-C3-C6-O7 170°; C3-C6-O7-H32 66°; N2-C3-C8-O9 78°; hydrogen bond O7-H···O5 2.16 Å; hydrogen bond O9-H···O19 1.81 Å | 0.8 |
| 3 | C1-N2-C3-C4 -117°; N2-C3-C4-O5 133°; N2-C3-C6-O7 179°; C3-C6-O7-H32 70°; N2-C3-C8-O9 44°; hydrogen bond O7-H···O5 2.05 Å; hydrogen bond O9-H···N2 2.03 Å | 8.1 |
| 4 | C1-N2-C3-C4 -65°; N2-C3-C4-O5 131°; N2-C3-C6-O7 -68°; C3-C6-O7-H32 -67°; N2-C3-C8-O9 -57°; hydrogen bond N2-H···O24 2.19 Å; hydrogen bond O7-H···O5 2.13 Å; hydrogen bond O9-H···N2 2.05 Å | 11.0 |
| 5 | C1-N2-C3-C4 83°; N2-C3-C4-O5 122°; N2-C3-C6-O7 63°; C3-C6-O7-H32 34°; N2-C3-C8-O9 -54°; hydrogen bond O7-H···O9 1.89 Å | 36.0 |

### N#CCCC(=O)O/N=C\C1CC1

| conformer | shape | ΔE (kJ/mol) |
| --- | --- | --- |
| 1 | C2-C3-C4-C5 -179°; C3-C4-C5-O6 0°; C4-C5-O7-N8 0°; C5-O7-N8-C9 -179°; N8-C9-C10-C11 -147° | 0.0 |
| 2 | C2-C3-C4-C5 -180°; C3-C4-C5-O6 4°; C4-C5-O7-N8 -178°; C5-O7-N8-C9 -174°; N8-C9-C10-C11 -149° | 4.0 |
| 3 | C2-C3-C4-C5 -180°; C3-C4-C5-O6 -1°; C4-C5-O7-N8 -180°; C5-O7-N8-C9 180°; N8-C9-C10-C11 37° | 13.5 |

### CC(=O)CCO[SiH3]

| conformer | shape | ΔE (kJ/mol) |
| --- | --- | --- |
| 1 | C1-C2-C4-C5 -113°; C2-C4-C5-O6 63°; C4-C5-O6-Si7 -176° | 0.0 |
| 2 | C1-C2-C4-C5 -180°; C2-C4-C5-O6 180°; C4-C5-O6-Si7 180° | 0.1 |
| 3 | C1-C2-C4-C5 43°; C2-C4-C5-O6 54°; C4-C5-O6-Si7 99° | 4.5 |
| 4 | C1-C2-C4-C5 41°; C2-C4-C5-O6 55°; C4-C5-O6-Si7 137° | 4.8 |